# Reaction thermochemistry (calculated, gas phase, 298.15 K, ±0.6 to 1.2 kcal/mol)

reaction: ΔH (kcal/mol), Gibbs energy of reaction (kcal/mol), log10 K
- CC1(Cl)CCN(Cl)C(=O)C1 + Cl → CC1CCN(Cl)C(=O)C1 + ClCl: 32.4, 31.4, -23.0
- O=C1CC(CCl)CCN1Cl + Cl → CC1CCN(Cl)C(=O)C1 + ClCl: 28.0, 27.5, -20.2
- CSC1CCCC1(O)C1CCC1 → CSC1CCC=C1C1CCC1 + O: 8.6, -3.2, 2.3
- CSC1CCCC1(Br)C1CCC1 → CSC1CCC=C1C1CCC1 + Br: 14.0, 2.9, -2.1
- C[Si](C)(C)c1ccnc(O)c1Cl + Cl → C[Si](C)(C)c1ccnc(O)c1 + ClCl: 27.8, 27.0, -19.8
- C[Si](C)(C)c1cc(O)ncc1Cl + Cl → C[Si](C)(C)c1ccnc(O)c1 + ClCl: 29.0, 28.2, -20.6
- CC(=O)Nc1nc([N+](=O)[O-])ccc1C1CO1 + O → CC(=O)Nc1ncccc1C1CO1 + O[N+](=O)[O-]: 27.3, 26.1, -19.1
- CC(=O)Nc1ncccc1C1OC1Cl + Cl → CC(=O)Nc1ncccc1C1CO1 + ClCl: 29.9, 29.1, -21.4
- COC(=O)c1n[nH]c(F)c1Cl + Cl → COC(=O)c1cc(F)[nH]n1 + ClCl: 21.6, 21.1, -15.5
- COC(=O)c1n[nH]c(F)c1[N+](=O)[O-] + O → COC(=O)c1cc(F)[nH]n1 + O[N+](=O)[O-]: 18.0, 16.8, -12.3
- COC(=O)CC(=O)c1ncon1 + O → O=C(O)CC(=O)c1ncon1 + CO: 5.3, 4.0, -2.9
- O=C(O)CC(O)c1ncon1 → O=C(O)CC(=O)c1ncon1 + [H][H]: 21.0, 12.0, -8.8
- CC(Br)C1CCC(C#N)CC1C(F)(F)F → C=CC1CCC(C#N)CC1C(F)(F)F + Br: 17.8, 6.5, -4.8
- C=CC1CC(Cl)C(C#N)CC1C(F)(F)F + Cl → C=CC1CCC(C#N)CC1C(F)(F)F + ClCl: 29.5, 28.7, -21.0
- N#CCC(=O)Nc1ccc(Cl)c(C(N)=O)c1 + Cl → N#CCC(=O)Nc1cccc(C(N)=O)c1 + ClCl: 26.2, 25.5, -18.7
- NC(=O)CC(=O)Nc1cccc(C(N)=O)c1 → N#CCC(=O)Nc1cccc(C(N)=O)c1 + O: 22.8, 9.9, -7.2
- CN=CC(O)=CC(=O)CC(F)F + O → O=CC(O)=CC(=O)CC(F)F + CN: 8.5, 7.1, -5.2
- O=CC(O)=CC(O)CC(F)F → O=CC(O)=CC(=O)CC(F)F + [H][H]: 12.1, 3.4, -2.5
- Cc1cccc(P(C)C)c1 + NC(CCO)c1ccccc1CO → CP(C)c1cccc(C(O)CC(N)c2ccccc2CO)c1 + C: -8.4, -4.0, 2.9
- CP(C)c1cccc(C(O)CC(N)c2cccc([N+](=O)[O-])c2CO)c1 + O → CP(C)c1cccc(C(O)CC(N)c2ccccc2CO)c1 + O[N+](=O)[O-]: 27.0, 24.7, -18.1
- CCCCN + CCO[N+](=O)[O-] → NCCCCCO[N+](=O)[O-] + C: -2.5, -0.1, 0.1
- CCCCCO[N+](=O)[O-] + CN → NCCCCCO[N+](=O)[O-] + C: -4.2, -2.0, 1.5
- O=C(O)CCOC(=O)CCl + Cl → CC(=O)OCCC(=O)O + ClCl: 22.8, 21.6, -15.9
- CCC(=O)O + COC(C)=O → CC(=O)OCCC(=O)O + C: -4.1, -1.7, 1.2